## Reaction thermochemistry (calculated, isolated molecules, 298.15 K, machine-learned potential, ±2 kJ/mol)

reaction: type | heat of reaction (kJ/mol) | Gibbs energy of reaction (kJ/mol) | log10 K
CC#CC(Cl)CO -> CC#CC(Cl)C=O + [H][H] (hydrogen): loss of hydrogen from the alcohol | 92 | 54 | -9.4
CC#CCC(C)Cl + ClCl (chlorine) -> CC#CCC(Cl)CCl + Cl (hydrogen chloride): chlorination of a saturated carbon | -113 | -110 | 19.3
CC(=O)CCC(C)Cl + C#N (hydrogen cyanide) -> CC(Cl)CCC(C)(O)C#N: addition of hydrogen cyanide to the carbonyl group | -40 | 9 | -1.6
CC(C)(C)C(Cl)CO -> C=C(Cl)C(C)(C)C + O (water): loss of water | 36 | -10 | 1.8
CC(C)Cl + ClCl (chlorine) -> CC(Cl)CCl + Cl (hydrogen chloride): chlorination of a saturated carbon | -116 | -114 | 19.9
CC(Cl)B(O)O + C (methane) -> CC (ethane) + OB(O)CCl: exchange of groups with methane | 17 | 12 | -2.1
CC(Cl)Br + C (methane) -> CC (ethane) + ClCBr: exchange of groups with methane | 29 | 25 | -4.3
CC(Cl)C(C)(C)C + O (water) -> CC(O)C(C)(C)C + Cl (hydrogen chloride): exchange of chlorine for hydroxyl | 23 | 25 | -4.3
CC(Cl)C(F)F + O (water) -> CC(O)C(F)F + Cl (hydrogen chloride): exchange of chlorine for hydroxyl | 10 | 13 | -2.2
CC(Cl)C1CC1 -> CC=C1CC1 + Cl (hydrogen chloride): loss of hydrogen chloride | 108 | 62 | -10.9
CC(Cl)CCF + ClCl (chlorine) -> CC(Cl)C(Cl)CF + Cl (hydrogen chloride): chlorination of a saturated carbon | -116 | -113 | 19.8
CC(Cl)CS(C)(=O)=O + ClCl (chlorine) -> CS(=O)(=O)CC(Cl)CCl + Cl (hydrogen chloride): chlorination of a saturated carbon | -109 | -105 | 18.4